Calculated proton affinities (gas phase, 298.15 K, ±0.5 kcal/mol)

**CC(=O)C(C)N=[N+]=[N-]**

| ion formed | atom | proton affinity (kcal/mol) |
| --- | --- | --- |
| CC(=[OH+])C(C)N=[N+]=[N-] | O | 199.1 |

**C#CCN(C=O)CSC**

| ion formed | atom | proton affinity (kcal/mol) |
| --- | --- | --- |
| C#CCN(C=[OH+])CSC | O | 210.8 |
| C#CCN(C=O)C[SH+]C | S | 201.9 |

**COCC=CC(=O)CC#N**

| ion formed | atom | proton affinity (kcal/mol) |
| --- | --- | --- |
| COCC=CC(=[OH+])CC#N | O | 197.1 |
| COCC=CC(=O)CC#[NH+] | N | 192.4 |

**CC(=O)Nc1cnccc1C1CC1**

| ion formed | atom | proton affinity (kcal/mol) |
| --- | --- | --- |
| CC(=O)Nc1c[nH+]ccc1C1CC1 | N | 233.1 |
| CC(=[OH+])Nc1cnccc1C1CC1 | O | 212.4 |

**COC(=O)CC(=O)C=CCCl**

| ion formed | atom | proton affinity (kcal/mol) |
| --- | --- | --- |
| COC(=O)CC(=[OH+])C=CCCl | O | 212.0 |
| COC(=[OH+])CC(=O)C=CCCl | O | 211.1 |

**CS(=O)(=O)c1cnc([N+](=O)[O-])nc1**

| ion formed | atom | proton affinity (kcal/mol) |
| --- | --- | --- |
| CS(=O)(=O)c1cnc([N+](=O)[O-])[nH+]c1 | N | 194.2 |
| CS(=O)(=[OH+])c1cnc([N+](=O)[O-])nc1 | O | 178.4 |

**COC(=O)C(NC(=O)c1ccccc1)C(N)=O**

| ion formed | atom | proton affinity (kcal/mol) |
| --- | --- | --- |
| COC(=O)C(NC(=[OH+])c1ccccc1)C(N)=O | O | 222.4 |
| COC(=O)C(NC(=O)c1ccccc1)C(N)=[OH+] | O | 220.9 |

**COOC(C)CCOC(C)=O**

| ion formed | atom | proton affinity (kcal/mol) |
| --- | --- | --- |
| COOC(C)CCOC(C)=[OH+] | O | 208.7 |

**CC(=O)NCCCCOC(C)=O**

| ion formed | atom | proton affinity (kcal/mol) |
| --- | --- | --- |
| CC(=O)NCCCCOC(C)=[OH+] | O | 223.2 |
| CC(=O)OCCCCNC(C)=[OH+] | O | 222.5 |

**c1cc2c(c(CNc3ccno3)c1)CNCC2**

| ion formed | atom | proton affinity (kcal/mol) |
| --- | --- | --- |
| c1cc2c(c(CNc3ccno3)c1)C[NH2+]CC2 | N | 238.8 |
| c1cc2c(c(CNc3cc[nH+]o3)c1)CNCC2 | N | 223.6 |
| c1cc2c(c(C[NH2+]c3ccno3)c1)CNCC2 | N | 209.5 |